Calculated bond strengths (gas phase, 298.15 K, some bonds left out, ±0.02 eV)

Nc1cn[nH]c1C=NO

| bond | radicals formed | bond dissociation enthalpy (eV) |
| --- | --- | --- |
| C-N | [NH2] + ON=Cc1[c]cn[nH]1 | 4.660 |
| C-C | Nc1[c][nH]nc1 + [CH]=NO | 5.329 |
| N-O | [N]=Cc1[nH]ncc1N + [OH] | 2.778 |
| N-H | [NH]c1cn[nH]c1C=NO + [H] | 3.703 |
| C-H | Nc1[c]n[nH]c1C=NO + [H] | 5.113 |
| N-H | NC1=C(C=NO)[N]N=C1 + [H] | 3.877 |
| C-H | Nc1cn[nH]c1[C]=NO + [H] | 4.540 |
| O-H | Nc1cn[nH]c1C=N[O] + [H] | 3.691 |

C[N+](C)([O-])CCC1CC1

| bond | radicals formed | bond dissociation enthalpy (eV) |
| --- | --- | --- |
| C-C | [CH2][N+](C)(C)[O-] + [CH2]C1CC1 | 3.811 |
| C-C | [CH2]C[N+](C)(C)[O-] + [CH]1CC1 | 4.269 |
| C-H | [CH2][N+](C)([O-])CCC1CC1 + [H] | 4.421 |
| C-H | C[N+](C)([O-])[CH]CC1CC1 + [H] | 4.341 |
| C-H | C[N+](C)([O-])C[CH]C1CC1 + [H] | 4.177 |
| C-H | C[N+](C)([O-])CC[C]1CC1 + [H] | 4.595 |
| C-H | C[N+](C)([O-])CCC1[CH]C1 + [H] | 4.724 |

COC(=O)C=CN(C)CC1CO1

| bond | radicals formed | bond dissociation enthalpy (eV) |
| --- | --- | --- |
| C-O | [CH3] + CN(C=CC([O])=O)CC1CO1 | 3.749 |
| C-O | C[O] + CN(C=C[C]=O)CC1CO1 | 4.266 |
| C-C | CO[C]=O + [CH]=CN(C)CC1CO1 | 4.874 |
| C-N | [CH]=CC(=O)OC + C[N]CC1CO1 | 4.471 |
| C-N | COC(=O)C=C[N]CC1CO1 + [CH3] | 3.175 |
| C-N | C[N]C=CC(=O)OC + [CH2]C1CO1 | 3.089 |
| C-C | [CH2]N(C)C=CC(=O)OC + [CH]1CO1 | 3.785 |
| C-H | [CH2]OC(=O)C=CN(C)CC1CO1 + [H] | 4.263 |
| C-H | COC(=O)[C]=CN(C)CC1CO1 + [H] | 4.974 |
| C-H | COC(=O)C=[C]N(C)CC1CO1 + [H] | 4.617 |
| C-H | [CH2]N(C=CC(=O)OC)CC1CO1 + [H] | 4.007 |
| C-H | COC(=O)C=CN(C)[CH]C1CO1 + [H] | 3.950 |
| C-H | COC(=O)C=CN(C)C[C]1CO1 + [H] | 4.465 |
| C-H | COC(=O)C=CN(C)CC1[CH]O1 + [H] | 4.511 |

CC(C)(C)c1ccc([N+](=O)[O-])nn1

| bond | radicals formed | bond dissociation enthalpy (eV) |
| --- | --- | --- |
| C-C | [CH3] + C[C](C)c1ccc([N+](=O)[O-])nn1 | 3.267 |
| C-C | C[C](C)C + O=[N+]([O-])c1cc[c]nn1 | 4.341 |
| C-H | [CH2]C(C)(C)c1ccc([N+](=O)[O-])nn1 + [H] | 4.443 |
| C-H | CC(C)(C)c1[c]cc([N+](=O)[O-])nn1 + [H] | 4.824 |
| C-H | CC(C)(C)c1c[c]c([N+](=O)[O-])nn1 + [H] | 4.917 |
| C-N | CC(C)(C)c1cc[c]nn1 + O=[N+][O-] | 2.849 |

CC(=O)NCC(N)CC(F)(F)F

| bond | radicals formed | bond dissociation enthalpy (eV) |
| --- | --- | --- |
| C-C | [CH3] + NC(CN[C]=O)CC(F)(F)F | 3.818 |
| C-N | C[C]=O + [NH]CC(N)CC(F)(F)F | 4.184 |
| C-N | CC([NH])=O + [CH2]C(N)CC(F)(F)F | 4.223 |
| C-C | [CH2]NC(C)=O + N[CH]CC(F)(F)F | 3.329 |
| C-N | CC(=O)NC[CH]CC(F)(F)F + [NH2] | 3.753 |
| C-C | CC(=O)NC[CH]N + [CH2]C(F)(F)F | 3.659 |
| C-C | [CH2]C(N)CNC(C)=O + F[C](F)F | 4.361 |
| C-F | CC(=O)NCC(N)C[C](F)F + [F] | 5.505 |
| C-H | [CH2]C(=O)NCC(N)CC(F)(F)F + [H] | 4.296 |
| N-H | CC(=O)[N]CC(N)CC(F)(F)F + [H] | 4.690 |
| C-H | CC(=O)N[CH]C(N)CC(F)(F)F + [H] | 3.998 |
| C-H | CC(=O)NC[C](N)CC(F)(F)F + [H] | 3.951 |
| N-H | CC(=O)NCC([NH])CC(F)(F)F + [H] | 4.408 |
| C-H | CC(=O)NCC(N)[CH]C(F)(F)F + [H] | 4.429 |

O=[N+]([O-])c1cc(F)nc(CO)c1

| bond | radicals formed | bond dissociation enthalpy (eV) |
| --- | --- | --- |
| C-F | O=[N+]([O-])c1c[c]nc(CO)c1 + [F] | 5.480 |
| C-C | O=[N+]([O-])c1c[c]nc(F)c1 + [CH2]O | 4.299 |
| C-O | [CH2]c1cc([N+](=O)[O-])cc(F)n1 + [OH] | 3.585 |
| C-H | O=[N+]([O-])c1[c]c(F)nc(CO)c1 + [H] | 5.150 |
| C-H | O=[N+]([O-])c1cc(F)nc([CH]O)c1 + [H] | 3.367 |
| O-H | [O]Cc1cc([N+](=O)[O-])cc(F)n1 + [H] | 4.590 |
| C-H | O=[N+]([O-])c1[c]c(CO)nc(F)c1 + [H] | 5.103 |
| C-N | O=[N+][O-] + OCc1c[c]cc(F)n1 | 3.016 |

N#CCC(=O)OO[N+](=O)[O-]

| bond | radicals formed | bond dissociation enthalpy (eV) |
| --- | --- | --- |
| C-C | [C]#N + [CH2]C(=O)OO[N+](=O)[O-] | 4.791 |
| O-O | N#CCC([O])=O + [O][N+](=O)[O-] | 1.294 |
| C-H | N#C[CH]C(=O)OO[N+](=O)[O-] + [H] | 3.963 |
| N-O | N#CCC(=O)O[O] + O=[N+][O-] | 1.223 |

C#Cc1nc[nH]n1

| bond | radicals formed | bond dissociation enthalpy (eV) |
| --- | --- | --- |
| C-C | [C]#C + [c]1nc[nH]n1 | 6.215 |
| C-H | C#Cc1n[c][nH]n1 + [H] | 5.139 |
| N-H | C#CC1=N[N]C=N1 + [H] | 4.528 |